Conformers of CP(C)CC(=O)C[C@@H](O)c1ccc(Cl)cc1, calculated (isolated molecules, atoms numbered as in the SMILES, hydrogens last, ±0.4 kJ/mol):

conformer,shape,ΔE (kJ/mol)
1,C1-P2-C4-C5 -60°; P2-C4-C5-O6 80°; C4-C5-C7-C8 162°; C5-C7-C8-O9 63°; C7-C8-O9-H28 -58°; hydrogen bond O9-H···O6 2.02 Å,0.00
2,C1-P2-C4-C5 40°; P2-C4-C5-O6 79°; C4-C5-C7-C8 164°; C5-C7-C8-O9 63°; C7-C8-O9-H28 -59°; hydrogen bond O9-H···O6 2.03 Å,0.07
3,C1-P2-C4-C5 177°; P2-C4-C5-O6 -95°; C4-C5-C7-C8 178°; C5-C7-C8-O9 60°; C7-C8-O9-H28 -63°; hydrogen bond O9-H···O6 2.07 Å,2.17
4,C1-P2-C4-C5 -66°; P2-C4-C5-O6 106°; C4-C5-C7-C8 149°; C5-C7-C8-O9 176°; C7-C8-O9-H28 177°,2.51
5,C1-P2-C4-C5 -57°; P2-C4-C5-O6 79°; C4-C5-C7-C8 163°; C5-C7-C8-O9 166°; C7-C8-O9-H28 178°,2.74